**Calculated heats of reaction (gas phase, 298.15 K, from a machine-learned potential, ±0.8 kcal/mol)**

reaction	type	ΔH (kcal/mol)	ΔG (kcal/mol)
C#Cc1cc2ccc(CCBr)cc2o1 ⇌ C#Cc1cc2ccc(C=C)cc2o1 + hydrogen bromide (Br)	reverse of the addition of hydrogen bromide to the C=C bond	14.9	4.3
C#Cc1cc2ccc(CC)c(Cl)c2o1 + hydrogen chloride (Cl) ⇌ C#Cc1cc2ccc(CC)cc2o1 + chlorine (ClCl)	reverse of the chlorination of the aromatic ring	28.0	27.2
C#Cc1cc2ccc(C)cc2o1 + toluene (Cc1ccccc1) ⇌ C#Cc1cc2ccc(Cc3ccccc3)cc2o1 + methane (C)	reverse of the exchange of groups with methane	-2.7	1.3